# Geometry (computed, isolated molecules, Å, at the energy minimum)

22
C8H9NO3S
H -0.578 -1.755 1.678
H 1.197 0.335 1.269
H 2.551 -0.780 -2.048
O -1.461 0.754 0.844
C -2.488 1.619 0.607
O 2.615 1.863 -0.902
H -3.415 1.390 1.098
N 2.008 -0.383 -1.299
C -0.390 1.220 0.138
C 1.993 0.857 -0.715
C -0.717 2.353 -0.530
S 1.400 -2.349 0.465
C 0.852 0.431 0.238
C -0.243 -2.636 1.133
C -2.093 2.612 -0.222
H -0.170 -3.491 1.800
H -0.052 2.932 -1.146
C 0.904 -0.919 -0.531
O 1.681 -3.437 -0.501
H -2.698 3.430 -0.568
H 0.020 -1.183 -1.113
H -0.913 -2.862 0.306

Structure: C[S@@](=O)[C@@H]1NC(=O)[C@H]1c1ccco1

24
C9H10N2O2S
H 0.425 -2.551 -0.482
N -0.238 -1.999 2.771
H -0.812 -0.967 -1.878
C -1.139 -0.234 1.407
N -1.153 1.732 -1.815
O -3.184 0.739 -1.135
H 0.737 0.868 -2.374
C 2.426 0.797 -0.250
C -0.908 -0.852 2.630
C 0.067 1.008 -1.524
C -0.823 -0.205 -1.100
H 3.163 1.238 0.417
C 0.038 -2.033 0.386
H 2.821 0.751 -1.263
H 2.134 -0.187 0.114
H 0.748 -3.505 1.779
H -1.703 0.688 1.366
C -2.002 0.774 -1.318
H -1.281 -0.405 3.542
O 1.400 3.150 -0.896
C 0.217 -2.571 1.654
H -1.286 2.704 -2.049
S 1.000 1.885 -0.231
C -0.648 -0.828 0.249

Structure: C[S@@](=O)[C@@H]1NC(=O)[C@@H]1c1ccncc1

24
C9H10N2O2S
H 3.453 0.919 0.436
C 1.764 0.117 1.557
H 1.319 0.398 -1.280
N 2.485 0.653 0.514
H -0.194 -4.019 -0.709
C -1.778 -0.834 0.600
H -1.153 1.917 -0.970
C 0.433 0.343 0.801
O 0.689 3.308 0.662
N -1.959 -3.084 -0.225
O 2.081 -0.354 2.609
H -0.209 1.928 -2.498
C 1.335 0.924 -0.323
H -3.586 -1.965 0.338
C -0.434 2.464 -1.578
C 0.188 -2.026 -0.011
H -0.144 1.133 1.284
C -0.628 -3.099 -0.339
H -2.284 0.043 0.981
C -0.394 -0.853 0.466
S 1.076 2.705 -0.633
H 1.262 -2.111 -0.118
H -0.815 3.455 -1.808
C -2.508 -1.963 0.243

Structure: C[S@@](=O)[C@H]1NC(=O)[C@@H]1c1ccncc1